**Computed enthalpies of isomers (isolated molecules, 298.15 K, machine-learned potential, ±0.9 kJ/mol)**

**C10H8N2O2**

| isomer | ΔH relative to the lowest isomer listed (kJ/mol) |
| --- | --- |
| C#C/C=N\Cc1ccc([N+](=O)[O-])cc1 | 0.0 |
| C#C/C=N/Cc1ccc([N+](=O)[O-])cc1 | 0.8 |

**C6H11NO2**

| isomer | ΔH relative to the lowest isomer listed (kJ/mol) |
| --- | --- |
| CC(=O)[C@H]1O[C@H]1N(C)C | 0.0 |
| CC(=O)[C@H]1O[C@@H]1N(C)C | 2.5 |